Calculated bonds broken and formed (gas phase, 298.15 K, bond dissociation enthalpies in kcal/mol, ±0.5 kcal/mol):

NC(O)(Cc1ccco1)C1CO1 + CCl (chloromethane) → CC(N)(O)C1CO1 + ClCc1ccco1 (2-chloromethylfuran); broken C-C in NC(O)(Cc1ccco1)C1CO1 70.9, C-Cl in CCl (chloromethane) 83.6; formed C-C in CC(N)(O)C1CO1 86.6, C-Cl in ClCc1ccco1 (2-chloromethylfuran) 66.6; ΔH 154.5 - 153.2 = 1.3 kcal/mol

NC(O)(Cl)C[SiH3] + S (hydrogen sulfide) → [SiH3]CS + NC(O)Cl; broken C-C in NC(O)(Cl)C[SiH3] 84.3, S-H in S (hydrogen sulfide) 90.9; formed C-S in [SiH3]CS 72.0, C-H in NC(O)Cl 94.4; ΔH 175.2 - 166.4 = 8.8 kcal/mol